**Computed bonds broken and formed (gas phase, 298.15 K, bond dissociation enthalpies in kJ/mol, from a machine-learned potential, ±2 kJ/mol)**

CCCC(C)NC(C)=O + CCl -> CCCC(C)(C)NC(C)=O + Cl; broken C-H in CCCC(C)NC(C)=O 394.9, C-Cl in CCl 349.7; formed C-C in CCCC(C)(C)NC(C)=O 351.6, H-Cl in Cl 431.1; ΔH 744.6 - 782.7 = -38.1 kJ/mol

C#Cc1ncccc1Br + CCl -> Cc1ncccc1Br + C#CCl; broken C-C in C#Cc1ncccc1Br 557.1, C-Cl in CCl 349.7; formed C-C in Cc1ncccc1Br 425.3, C-Cl in C#CCl 458.6; ΔH 906.8 - 883.9 = 22.9 kJ/mol